# Conformers (calculated, gas phase, atoms numbered as in the SMILES, hydrogens last, machine-learned potential, ±0.4 kJ/mol)

## C[S@](=O)/C=C/c1ccccc1

| conformer | shape | energy above the lowest (kJ/mol) |
| --- | --- | --- |
| 1 | C1-S2-C4-C5 117°; C4-C5-C6-C7 0° | 0.00 |
| 2 | C1-S2-C4-C5 117°; C4-C5-C6-C7 -14° | 0.12 |
| 3 | C1-S2-C4-C5 -120°; C4-C5-C6-C7 5° | 6.33 |

## C[S@](=O)/C=C\c1ccccc1

| conformer | shape | energy above the lowest (kJ/mol) |
| --- | --- | --- |
| 1 | C1-S2-C4-C5 -73°; C4-C5-C6-C7 -21° | 0.00 |
| 2 | C1-S2-C4-C5 60°; C4-C5-C6-C7 -155° | 8.22 |

## Cc1ccccc1/C=N\O

| conformer | shape | energy above the lowest (kJ/mol) |
| --- | --- | --- |
| 1 | C6-C7-C8-N9 -32°; C8-N9-O10-H19 -177° | 0.00 |
| 2 | C6-C7-C8-N9 123°; C8-N9-O10-H19 -178° | 2.20 |

19
Cc1ccccc1/C=N\O conformer 1, 0.00 kJ/mol
C -0.385 -2.197 -0.604
C 0.277 -0.851 -0.485
C 1.580 -0.684 -0.946
C 2.224 0.545 -0.862
C 1.562 1.632 -0.306
C 0.268 1.483 0.173
C -0.385 0.249 0.092
C -1.775 0.064 0.538
N -2.442 0.628 1.475
O -1.698 1.573 2.191
H -1.240 -2.164 -1.281
H 0.318 -2.929 -0.995
H -0.745 -2.554 0.361
H 2.096 -1.531 -1.377
H 3.235 0.650 -1.228
H 2.051 2.594 -0.241
H -0.246 2.325 0.607
H -2.371 -0.677 0.021
H -2.324 1.843 2.866

19
Cc1ccccc1/C=N\O conformer 2, 2.20 kJ/mol
C 0.021 1.798 -0.919
C 0.234 0.343 -0.616
C 1.231 -0.359 -1.298
C 1.458 -1.709 -1.071
C 0.668 -2.400 -0.159
C -0.335 -1.724 0.518
C -0.545 -0.356 0.315
C -1.642 0.273 1.080
N -1.590 1.268 1.881
O -0.297 1.790 1.989
H 0.666 2.416 -0.295
H 0.251 2.001 -1.963
H -1.005 2.102 -0.723
H 1.832 0.170 -2.026
H 2.239 -2.223 -1.614
H 0.826 -3.454 0.017
H -0.962 -2.252 1.224
H -2.630 -0.169 1.024
H -0.418 2.488 2.636

## C#Cn1nc([N+](=O)[O-])nc1Sc1[nH]nnc1O

| conformer | shape | energy above the lowest (kJ/mol) |
| --- | --- | --- |
| 1 | N4-C5-N6-O7 179°; N9-C10-S11-C12 -23°; C10-S11-C12-N13 38°; N15-C16-O17-H20 -1°; hydrogen bond N13-H···N9 2.20 Å | 0.00 |
| 2 | N4-C5-N6-O7 170°; N9-C10-S11-C12 -19°; C10-S11-C12-N13 78°; N15-C16-O17-H20 0° | 2.77 |
| 3 | N4-C5-N6-O7 -178°; N9-C10-S11-C12 11°; C10-S11-C12-N13 -83°; N15-C16-O17-H20 1° | 2.95 |

## CSc1nnc(Cc2c[nH]c(/C=N/O)c2[Si](C)(C)CN)s1

| conformer | shape | energy above the lowest (kJ/mol) |
| --- | --- | --- |
| 1 | C1-S2-C3-N4 -1°; N5-C6-C7-C8 -124°; C6-C7-C8-C9 -113°; N10-C11-C12-N13 1°; C12-N13-O14-H30 180° | 0.00 |
| 2 | C1-S2-C3-N4 2°; N5-C6-C7-C8 -141°; C6-C7-C8-C9 -100°; N10-C11-C12-N13 -2°; C12-N13-O14-H30 -180° | 4.06 |
| 3 | C1-S2-C3-N4 0°; N5-C6-C7-C8 -143°; C6-C7-C8-C9 -106°; N10-C11-C12-N13 -8°; C12-N13-O14-H30 180° | 4.15 |
| 4 | C1-S2-C3-N4 -1°; N5-C6-C7-C8 140°; C6-C7-C8-C9 106°; N10-C11-C12-N13 7°; C12-N13-O14-H30 180° | 4.21 |
| 5 | C1-S2-C3-N4 2°; N5-C6-C7-C8 -150°; C6-C7-C8-C9 -99°; N10-C11-C12-N13 -1°; C12-N13-O14-H30 -180° | 6.33 |

## CC(=O)[C@H]1CN(C(F)(F)F)[C@@H]1Br

| conformer | shape | energy above the lowest (kJ/mol) |
| --- | --- | --- |
| 1 | C1-C2-C4-C5 -177°; C5-N6-C7-F8 175° | 0.00 |
| 2 | C1-C2-C4-C5 -176°; C5-N6-C7-F8 -51° | 7.21 |
| 3 | C1-C2-C4-C5 80°; C5-N6-C7-F8 -172° | 8.03 |

19
CC(=O)[C@H]1CN(C(F)(F)F)[C@@H]1Br conformer 1, 0.00 kJ/mol
C 0.469 -1.678 2.275
C 0.046 -1.590 0.836
O -0.765 -2.338 0.339
C 0.687 -0.483 0.031
C 0.250 -0.300 -1.429
N 0.103 1.155 -1.156
C -0.979 1.848 -1.715
F -1.001 3.102 -1.280
F -0.883 1.839 -3.040
F -2.182 1.314 -1.411
C 0.114 0.927 0.280
Br 1.194 2.152 1.318
H -0.163 -2.382 2.808
H 0.430 -0.694 2.745
H 1.508 -2.009 2.320
H 1.767 -0.481 0.161
H -0.698 -0.799 -1.624
H 0.976 -0.521 -2.203
H -0.872 0.937 0.744

19
CC(=O)[C@H]1CN(C(F)(F)F)[C@@H]1Br conformer 2, 7.21 kJ/mol
C -2.257 1.673 0.668
C -0.858 1.586 0.119
O -0.051 2.476 0.240
C -0.528 0.299 -0.615
C 0.932 0.178 -1.087
N 1.178 -0.619 0.127
C 2.202 -1.560 0.259
F 2.255 -2.457 -0.739
F 3.383 -0.946 0.269
F 2.048 -2.234 1.394
C -0.216 -0.859 0.364
Br -0.956 -2.571 -0.288
H -2.329 2.495 1.373
H -2.553 0.736 1.141
H -2.945 1.846 -0.160
H -1.303 0.064 -1.339
H 1.495 1.105 -1.118
H 1.038 -0.398 -2.006
H -0.536 -0.812 1.399

19
CC(=O)[C@H]1CN(C(F)(F)F)[C@@H]1Br conformer 3, 8.03 kJ/mol
C -2.049 2.050 -0.307
C -0.612 1.692 -0.043
O 0.309 2.411 -0.355
C -0.385 0.364 0.651
C -0.472 -0.851 -0.317
N 0.996 -0.831 -0.338
C 1.781 -1.951 -0.619
F 3.058 -1.674 -0.391
F 1.627 -2.301 -1.897
F 1.467 -3.040 0.103
C 1.095 0.002 0.833
Br 1.384 -0.924 2.549
H -2.102 2.922 -0.951
H -2.581 1.214 -0.761
H -2.541 2.268 0.642
H -1.002 0.284 1.542
H -0.926 -0.679 -1.290
H -0.890 -1.741 0.154
H 1.842 0.784 0.795